A distorted molecule: computed positions (Å) and forces (eV/Å, ±0.009); atoms in the order of the SMILES, hydrogens last

# C[C@H](C=[N+]=[N-])CC=O

Energy above the relaxed shape: 0.172 eV

{"atoms": ["C", "C", "C", "N", "N", "C", "C", "O", "H", "H", "H", "H", "H", "H", "H", "H"],
 "positions": [[-0.756, -1.151, 1.056], [-0.215, -0.437, -0.176], [1.284, -0.545, -0.278], [1.98, -0.95, 0.737], [2.571, -1.319, 1.642], [-0.666, 1.022, -0.182], [-0.329, 1.771, -1.44], [0.193, 1.275, -2.409], [-0.465, -2.2, 1.06], [-1.843, -1.099, 1.075], [-0.381, -0.693, 1.973], [-0.631, -0.913, -1.068], [1.898, -0.236, -1.242], [-1.752, 1.094, -0.054], [-0.23, 1.567, 0.662], [-0.601, 2.842, -1.441]],
 "forces": [[0.016, -0.002, 0.013], [-0.009, 0.031, -0.09], [1.477, 0.666, -2.135], [-0.083, 0.094, -0.256], [0.074, -0.043, 0.108], [0.01, 0.029, -0.006], [0.007, -0.027, 0.018], [-0.018, 0.02, -0.013], [0.008, -0.016, 0.001], [0.004, 0.008, -0.004], [-0.005, -0.002, -0.005], [0.008, 0.011, 0.019], [-1.478, -0.757, 2.366], [-0.007, -0.004, -0.001], [-0.005, -0.009, -0.01], [0.002, 0.001, -0.004]]}